**Bond dissociation enthalpies, calculated (gas phase, 298.15 K, some bonds left out, ±2 kJ/mol)**

O=CCCCCCF

bond: radicals formed, bond dissociation enthalpy (kJ/mol)
- C-F: [CH2]CCCCC=O + [F] (fluorine atom), 474.2
- C-H: O=CCCC[CH]CF + [H] (hydrogen atom), 418.6
- C-H: O=CCC[CH]CCF + [H] (hydrogen atom), 416.9
- C-H: O=CCCCC[CH]F + [H] (hydrogen atom), 416.6
- C-H: O=CC[CH]CCCF + [H] (hydrogen atom), 414.6
- C-C: [CH2]CCCC=O + [CH2]F, 385.4
- C-H: O=C[CH]CCCCF + [H] (hydrogen atom), 379.1
- C-C: [CH2]CCC=O + [CH2]CF, 377.2
- C-H: O=[C]CCCCCF + [H] (hydrogen atom), 373.1
- C-C: [CH2]CC=O + [CH2]CCF, 372.8
- C-C: [CH]=O (formyl radical) + [CH2]CCCCF, 350.6
- C-C: [CH2]C=O + [CH2]CCCF, 346.0

C#CCOC(=O)C(O)F

- C-H: [C]#CCOC(=O)C(O)F + [H] (hydrogen atom), 560.6
- C-C: [C]#C + [CH2]OC(=O)C(O)F, 507.8
- O-H: C#CCOC(=O)C([O])F + [H] (hydrogen atom), 455.4
- C-F: C#CCOC(=O)[CH]O + [F] (fluorine atom), 426.6
- C-O: C#CC[O] + O=[C]C(O)F, 424.8
- C-O: C#CCOC(=O)[CH]F + [OH] (hydroxyl radical), 408.1
- C-H: C#CCOC(=O)[C](O)F + [H] (hydrogen atom), 388.0
- C-C: C#CCO[C]=O + O[CH]F, 378.3
- C-H: C#C[CH]OC(=O)C(O)F + [H] (hydrogen atom), 369.8

CN(C)C1(CN)CCC1

- C-H: CN(C)C1(CN)C[CH]C1 + [H] (hydrogen atom), 417.9
- C-H: CN(C)C1(CN)[CH]CC1 + [H] (hydrogen atom), 414.4
- N-H: CN(C)C1(C[NH])CCC1 + [H] (hydrogen atom), 411.3
- C-H: CN(C)C1([CH]N)CCC1 + [H] (hydrogen atom), 376.9
- C-H: [CH2]N(C)C1(CN)CCC1 + [H] (hydrogen atom), 373.9
- C-N: [CH2]C1(N(C)C)CCC1 + [NH2] (amino radical), 353.2
- C-N: C[N]C + NC[C]1CCC1, 333.1
- C-N: [CH3] (methyl radical) + C[N]C1(CN)CCC1, 318.3
- C-C: CN(C)[C]1CCC1 + [CH2]N, 307.5

CPc1ccc(F)cc1

- C-F: CPc1cc[c]cc1 + [F] (fluorine atom), 529.7
- C-H: CPc1c[c]c(F)cc1 + [H] (hydrogen atom), 480.4
- C-H: CPc1[c]cc(F)cc1 + [H] (hydrogen atom), 469.0
- C-H: [CH2]Pc1ccc(F)cc1 + [H] (hydrogen atom), 408.2
- C-P: C[PH] + Fc1cc[c]cc1, 356.0
- P-H: C[P]c1ccc(F)cc1 + [H] (hydrogen atom), 320.2
- C-P: [CH3] (methyl radical) + Fc1ccc([PH])cc1, 286.9

NC1CCC(Br)C1

- N-H: [NH]C1CCC(Br)C1 + [H] (hydrogen atom), 417.4
- C-H: NC1[CH]CC(Br)C1 + [H] (hydrogen atom), 409.7
- C-H: NC1CC[C](Br)C1 + [H] (hydrogen atom), 399.3
- C-H: NC1[CH]C(Br)CC1 + [H] (hydrogen atom), 392.7
- C-H: NC1C[CH]C(Br)C1 + [H] (hydrogen atom), 392.1
- C-H: N[C]1CCC(Br)C1 + [H] (hydrogen atom), 376.8
- C-N: [NH2] (amino radical) + BrC1C[CH]CC1, 349.1
- C-Br: NC1C[CH]CC1 + [Br] (bromine atom), 288.0

CSC1C=CC=C1

- C-H: CSC1[C]=CC=C1 + [H] (hydrogen atom), 489.9
- C-H: CSC1C=[C]C=C1 + [H] (hydrogen atom), 482.4
- C-H: [CH2]SC1C=CC=C1 + [H] (hydrogen atom), 395.2
- C-S: [CH3] (methyl radical) + [S]C1C=CC=C1, 309.4
- C-H: CS[C]1C=CC=C1 + [H] (hydrogen atom), 307.9
- C-S: C[S] + [CH]1C=CC=C1, 230.5

CCCC(=O)CC(C)=O

- C-H: [CH2]CCC(=O)CC(C)=O + [H] (hydrogen atom), 425.7
- C-H: C[CH]CC(=O)CC(C)=O + [H] (hydrogen atom), 415.2
- C-H: [CH2]C(=O)CC(=O)CCC + [H] (hydrogen atom), 403.5
- C-H: CCCC(=O)[CH]C(C)=O + [H] (hydrogen atom), 385.4
- C-H: CC[CH]C(=O)CC(C)=O + [H] (hydrogen atom), 383.7
- C-C: [CH3] (methyl radical) + [CH2]CC(=O)CC(C)=O, 375.1
- C-C: CCCC(=O)C[C]=O + [CH3] (methyl radical), 358.0
- C-C: [CH2]CC + CC(=O)C[C]=O, 356.5
- C-C: [CH2]C (ethyl radical) + [CH2]C(=O)CC(C)=O, 350.4
- C-C: CCC[C]=O + [CH2]C(C)=O, 324.9
- C-C: [CH2]C(=O)CCC + C[C]=O (acetyl radical), 324.6

CSC1C=CCC=C1

- C-H: CSC1[C]=CCC=C1 + [H] (hydrogen atom), 465.4
- C-H: CSC1C=[C]CC=C1 + [H] (hydrogen atom), 459.9
- C-H: [CH2]SC1C=CCC=C1 + [H] (hydrogen atom), 395.9
- C-S: [CH3] (methyl radical) + [S]C1C=CCC=C1, 317.6
- C-H: CS[C]1C=CCC=C1 + [H] (hydrogen atom), 315.0
- C-H: CSC1C=C[CH]C=C1 + [H] (hydrogen atom), 313.4
- C-S: C[S] + [CH]1C=CCC=C1, 212.7